**Tautomers (calculated, gas phase, 298.15 K, ±0.6 kcal/mol)**

tautomer A	tautomer B	ΔH (A to B) (kcal/mol)	ΔG (A to B) (kcal/mol)	B at equilibrium (%)
CSc1cccc2c1N=C(O)C2	CSc1cccc2cc(O)[nH]c12	-0.1	-0.6	72
CSc1cccc2c1NC(=O)C2	CSc1cccc2cc(O)[nH]c12	12.6	12.5	<1
CC(C)=C1N=CC(Br)=CN1	CC(C)c1ncc(Br)cn1	-23.5	-22.6	>99
N#CCCc1cccc(C(=N)O)c1	N#CCCc1cccc(C(N)=O)c1	-12.8	-12.8	>99
C=C1Nc2ccc(CN)cc2N1C	Cc1nc2ccc(CN)cc2n1C	-19.5	-19.4	>99
CP(C)c1cc(C(O)=NC2CCNc3cnoc32)ncn1	CP(C)c1cc(C(=O)NC2CCNc3cnoc32)ncn1	-12.1	-12.4	>99
N#Cc1ccc(CC(O)=CC(=O)C(F)(F)F)cc1	N#Cc1ccc(CC(=O)C=C(O)C(F)(F)F)cc1	0.2	0.4	35
N#Cc1ccc(C=C(O)CC(=O)C(F)(F)F)cc1	N#Cc1ccc(CC(=O)C=C(O)C(F)(F)F)cc1	-10.1	-9.7	>99
N#Cc1ccc(CC(=O)CC(=O)C(F)(F)F)cc1	N#Cc1ccc(CC(=O)C=C(O)C(F)(F)F)cc1	-4.2	-3.3	>99
N#Cc1ccc(C=C(O)C=C(O)C(F)(F)F)cc1	N#Cc1ccc(CC(=O)C=C(O)C(F)(F)F)cc1	-10.6	-10.5	>99
Cc1ccc(CC(=O)C[N+](=O)[O-])cc1	Cc1ccc(C=C(O)C[N+](=O)[O-])cc1	4.5	5.2	<1
Cc1ccc(CC(=O)C=[N+]([O-])O)cc1	Cc1ccc(C=C(O)C[N+](=O)[O-])cc1	1.2	0.7	24
Cc1ccc(CC(O)=C[N+](=O)[O-])cc1	Cc1ccc(C=C(O)C[N+](=O)[O-])cc1	5.7	5.3	<1
Cc1ccc(C=C(O)C=[N+]([O-])O)cc1	Cc1ccc(C=C(O)C[N+](=O)[O-])cc1	-4.5	-4.7	>99
CCC(CO)N=C(O)c1ccccc1	CCC(CO)NC(=O)c1ccccc1	-12.0	-11.6	>99